Calculated proton affinities (isolated molecules, 298.15 K, ±1.9 kJ/mol)

Clc1ccon1:

| ion formed | atom | proton affinity (kJ/mol) |
| --- | --- | --- |
| Clc1cco[nH+]1 | N | 828 |

O=C(CF)OCF:

| ion formed | atom | proton affinity (kJ/mol) |
| --- | --- | --- |
| [OH+]=C(CF)OCF | O | 776 |
| O=C(CF)[OH+]CF | O | 698 |

O=C1NC(S)C1CCO:

| ion formed | atom | proton affinity (kJ/mol) |
| --- | --- | --- |
| OCCC1C(=[OH+])NC1S | O | 907 |
| O=C1NC([SH2+])C1CCO | S | 800 |

CC#CC(O)=CC(C)=O:

| ion formed | atom | proton affinity (kJ/mol) |
| --- | --- | --- |
| CC#CC(O)=CC(C)=[OH+] | O | 882 |